# Enthalpies of homolysis (computed, gas phase, 298.15 K, some bonds left out, from a machine-learned potential, ±2 kJ/mol)

## NCCC=CCCc1ccccc1

bond: radicals formed; enthalpy of homolysis (kJ/mol)
- C-C: [CH2]C=CCCN + [CH2]c1ccccc1; 270.9
- C-C: [CH2]N + [CH2]C=CCCc1ccccc1; 293.0
- C-H: NCCC=C[CH]Cc1ccccc1 + [H]; 366.4
- C-N: [NH2] + [CH2]CC=CCCc1ccccc1; 366.6
- C-H: NC[CH]C=CCCc1ccccc1 + [H]; 369.7
- C-H: NCCC=CC[CH]c1ccccc1 + [H]; 373.6
- C-H: N[CH]CC=CCCc1ccccc1 + [H]; 382.2
- N-H: [NH]CCC=CCCc1ccccc1 + [H]; 420.3
- C-C: [CH]=CCCN + [CH2]Cc1ccccc1; 432.1
- C-C: [CH2]CN + [CH]=CCCc1ccccc1; 433.2
- C-C: [CH2]CC=CCCN + [c]1ccccc1; 438.4
- C-H: NCC[C]=CCCc1ccccc1 + [H]; 452.9
- C-H: NCCC=[C]CCc1ccccc1 + [H]; 455.1
- C-H: NCCC=CCCc1[c]cccc1 + [H]; 470.2
- C-H: NCCC=CCCc1c[c]ccc1 + [H]; 470.4
- C-H: NCCC=CCCc1cc[c]cc1 + [H]; 472.3

## NCCC=CCCl

- C-C: [CH2]N + [CH2]C=CCCl; 285.5
- C-Cl: [CH2]C=CCCN + [Cl]; 293.3
- C-H: NCCC=C[CH]Cl + [H]; 352.3
- C-H: NC[CH]C=CCCl + [H]; 361.8
- C-N: [NH2] + [CH2]CC=CCCl; 362.4
- C-H: N[CH]CC=CCCl + [H]; 382.7
- C-C: [CH]=CCCN + [CH2]Cl; 417.9
- N-H: [NH]CCC=CCCl + [H]; 420.6
- C-C: [CH2]CN + [CH]=CCCl; 430.1
- C-H: NCC[C]=CCCl + [H]; 453.5
- C-H: NCCC=[C]CCl + [H]; 459.0

## NCCC=CCF

- C-C: [CH2]N + [CH2]C=CCF; 286.5
- C-H: NCCC=C[CH]F + [H]; 354.9
- C-N: [NH2] + [CH2]CC=CCF; 361.8
- C-H: NC[CH]C=CCF + [H]; 362.3
- C-H: N[CH]CC=CCF + [H]; 382.6
- C-F: [CH2]C=CCCN + [F]; 408.4
- N-H: [NH]CCC=CCF + [H]; 418.5
- C-C: [CH2]CN + [CH]=CCF; 428.8
- C-C: [CH]=CCCN + [CH2]F; 429.1
- C-H: NCC[C]=CCF + [H]; 453.1
- C-H: NCCC=[C]CF + [H]; 461.8

## NCCC=CCOS(=O)(=O)O

- C-C: [CH2]N + [CH2]C=CCOS(=O)(=O)O; 322.3
- C-O: [CH2]C=CCCN + [O]S(=O)(=O)O; 354.8
- C-H: NCCC=C[CH]OS(=O)(=O)O + [H]; 370.0
- C-H: NC[CH]C=CCOS(=O)(=O)O + [H]; 381.9
- O-S: NCCC=CC[O] + O=[S](=O)O; 394.3
- C-H: N[CH]CC=CCOS(=O)(=O)O + [H]; 399.5
- C-N: [NH2] + [CH2]CC=CCOS(=O)(=O)O; 399.8
- O-S: NCCC=CCO[S](=O)=O + [OH]; 426.3
- N-H: [NH]CCC=CCOS(=O)(=O)O + [H]; 435.6
- C-H: NCC[C]=CCOS(=O)(=O)O + [H]; 455.4
- C-H: NCCC=[C]COS(=O)(=O)O + [H]; 456.2
- O-H: NCCC=CCOS([O])(=O)=O + [H]; 457.3
- C-C: [CH2]CN + [CH]=CCOS(=O)(=O)O; 469.0
- C-C: [CH]=CCCN + [CH2]OS(=O)(=O)O; 469.3

## O=C(CC=CCCl)OO

- O-O: [O]C(=O)CC=CCCl + [OH]; 192.6
- C-Cl: [CH2]C=CCC(=O)OO + [Cl]; 290.6
- C-H: O=C([CH]C=CCCl)OO + [H]; 340.4
- C-O: O=[C]CC=CCCl + [O]O; 343.9
- C-H: O=C(CC=C[CH]Cl)OO + [H]; 352.8
- O-H: [O]OC(=O)CC=CCCl + [H]; 404.5
- C-C: [CH2]C(=O)OO + [CH]=CCCl; 407.5
- C-C: [CH]=CCC(=O)OO + [CH2]Cl; 416.8
- C-H: O=C(CC=[C]CCl)OO + [H]; 456.5
- C-H: O=C(C[C]=CCCl)OO + [H]; 464.6

## O=C(CC=CC[N+](=O)[O-])OO

- C-N: [CH2]C=CCC(=O)OO + O=[N+][O-]; 191.0
- O-O: [O]C(=O)CC=CC[N+](=O)[O-] + [OH]; 193.1
- C-O: O=[C]CC=CC[N+](=O)[O-] + [O]O; 343.7
- C-H: O=C([CH]C=CC[N+](=O)[O-])OO + [H]; 349.5
- C-H: O=C(CC=C[CH][N+](=O)[O-])OO + [H]; 352.5
- O-H: [O]OC(=O)CC=CC[N+](=O)[O-] + [H]; 404.7
- C-C: [CH2]C(=O)OO + [CH]=CC[N+](=O)[O-]; 407.0
- C-C: [CH]=CCC(=O)OO + [CH2][N+](=O)[O-]; 421.7
- C-H: O=C(C[C]=CC[N+](=O)[O-])OO + [H]; 462.3
- C-H: O=C(CC=[C]C[N+](=O)[O-])OO + [H]; 466.0

## O=C(O)CC=CCC1CC1

- C-C: O=[C]O + [CH2]C=CCC1CC1; 325.8
- C-H: O=C(O)[CH]C=CCC1CC1 + [H]; 343.8
- C-H: O=C(O)CC=C[CH]C1CC1 + [H]; 350.4
- C-C: [CH2]C=CCC(=O)O + [CH]1CC1; 352.1
- C-C: [CH2]C(=O)O + [CH]=CCC1CC1; 406.0
- C-C: [CH]=CCC(=O)O + [CH2]C1CC1; 412.2
- C-H: O=C(O)CC=CC[C]1CC1 + [H]; 446.0
- C-H: O=C(O)CC=[C]CC1CC1 + [H]; 453.6
- C-H: O=C(O)CC=CCC1[CH]C1 + [H]; 455.6
- C-O: O=[C]CC=CCC1CC1 + [OH]; 456.1
- O-H: [O]C(=O)CC=CCC1CC1 + [H]; 457.8
- C-H: O=C(O)C[C]=CCC1CC1 + [H]; 460.1

## O=C(O)CC=CCOS(=O)(=O)O

- C-O: [CH2]C=CCC(=O)O + [O]S(=O)(=O)O; 341.8
- C-C: O=[C]O + [CH2]C=CCOS(=O)(=O)O; 349.0
- C-H: O=C(O)CC=C[CH]OS(=O)(=O)O + [H]; 370.4
- C-H: O=C(O)[CH]C=CCOS(=O)(=O)O + [H]; 376.3
- O-S: [O]CC=CCC(=O)O + O=[S](=O)O; 381.7
- O-S: O=C(O)CC=CCO[S](=O)=O + [OH]; 415.3
- C-C: [CH2]C(=O)O + [CH]=CCOS(=O)(=O)O; 435.5
- C-H: O=C(O)C[C]=CCOS(=O)(=O)O + [H]; 455.9
- C-C: [CH]=CCC(=O)O + [CH2]OS(=O)(=O)O; 457.0
- C-H: O=C(O)CC=[C]COS(=O)(=O)O + [H]; 460.4
- C-O: O=[C]CC=CCOS(=O)(=O)O + [OH]; 470.9
- O-H: [O]C(=O)CC=CCOS(=O)(=O)O + [H]; 474.2
- O-H: [O]S(=O)(=O)OCC=CCC(=O)O + [H]; 483.3